Computed proton affinities (gas phase, 298.15 K, ±0.4 kcal/mol)

CC(O)=C[SiH3]

ion formed: atom, proton affinity (kcal/mol)
CC([OH2+])=C[SiH3]: O, 180.4

CC(O)=C[Si](C)(C)C

CC([OH2+])=C[Si](C)(C)C: O, 188.5

CC(O)=Cc1cccs1

CC([OH2+])=Cc1cccs1: O, 184.5

CC=C(O)CCCO

CC=C(O)CCC[OH2+]: O, 207.9

CC=C(O)CN

CC=C(O)C[NH3+]: N, 219.9

CCC(O)=CBr

CCC([OH2+])=CBr: O, 176.5